# Calculated conformers of Cc1ccc(S(=O)(=O)c2cnsc2)c(C(N)=O)c1 (gas phase, atoms numbered as in the SMILES, hydrogens last, machine-learned potential, ±0.004 eV)

| conformer | shape | energy above the lowest (eV) |
| --- | --- | --- |
| 1 | C4-C5-S6-O7 -122°; C5-S6-C9-C10 -64°; C5-C14-C15-N16 -54°; C14-C15-N16-H26 178°; hydrogen bond N16-H···O7 2.01 Å | 0.000 |
| 2 | C4-C5-S6-O7 155°; C5-S6-C9-C10 -76°; C5-C14-C15-N16 109°; C14-C15-N16-H26 -26° | 0.001 |
| 3 | C4-C5-S6-O7 -24°; C5-S6-C9-C10 77°; C5-C14-C15-N16 -110°; C14-C15-N16-H26 171° | 0.001 |
| 4 | C4-C5-S6-O7 -117°; C5-S6-C9-C10 138°; C5-C14-C15-N16 -53°; C14-C15-N16-H26 16°; hydrogen bond N16-H···O7 2.02 Å | 0.008 |
| 5 | C4-C5-S6-O7 -103°; C5-S6-C9-C10 -91°; C5-C14-C15-N16 -49°; C14-C15-N16-H26 16°; hydrogen bond N16-H···O7 2.06 Å | 0.098 |